## Calculated isomers (gas phase, 298.15 K)

### C9H10N2O (±0.02 eV)

{"isomer": "NCc1cc2cccc(O)c2[nH]1", "relative_enthalpy_ev": 0.000}
{"isomer": "CC(=O)/N=C/c1ccc(N)cc1", "relative_enthalpy_ev": 0.114}
{"isomer": "C=C(C)c1ccnc(C(C)=O)n1", "relative_enthalpy_ev": 0.755}
{"isomer": "C#Cc1cc(CN)c(CO)cn1", "relative_enthalpy_ev": 2.179}

### C8H11NO2S (±0.01 eV)

{"isomer": "COCC/C(=N\\O)c1cccs1", "relative_enthalpy_ev": 0.000}
{"isomer": "COCC/C(=N/O)c1cccs1", "relative_enthalpy_ev": 0.090}

### C7H9NO3 (±0.009 eV)

{"isomer": "NC(=O)/C=C\\[C@H](C=O)[C@@H]1CO1", "relative_enthalpy_ev": 0.000}
{"isomer": "NC(=O)/C=C/[C@H](C=O)[C@H]1CO1", "relative_enthalpy_ev": 0.010}
{"isomer": "NC(=O)/C=C\\[C@H](C=O)[C@H]1CO1", "relative_enthalpy_ev": 0.011}
{"isomer": "NC(=O)/C=C/[C@H](C=O)[C@@H]1CO1", "relative_enthalpy_ev": 0.044}

### C7H11NO4 (±0.01 eV)

{"isomer": "N#CC[C@H](O)[C@@H](O)CCC(=O)O", "relative_enthalpy_ev": 0.000}
{"isomer": "N#CC[C@H](O)[C@H](O)CCC(=O)O", "relative_enthalpy_ev": 0.048}

### C14H14F3N3O (±0.013 eV)

{"isomer": "CC(=O)N[C@H]1CCc2cnccc2[C@@H](C(F)(F)F)[C@H]1C#N", "relative_enthalpy_ev": 0.000}
{"isomer": "CC(=O)N[C@H]1CCc2cnccc2[C@H](C(F)(F)F)[C@H]1C#N", "relative_enthalpy_ev": 0.094}
{"isomer": "CC(=O)N[C@H]1CCc2cnccc2[C@@H](C(F)(F)F)[C@@H]1C#N", "relative_enthalpy_ev": 0.135}
{"isomer": "CC(=O)N[C@H]1CCc2cnccc2[C@H](C(F)(F)F)[C@@H]1C#N", "relative_enthalpy_ev": 0.184}

### C13H13Br (±0.01 eV)

{"isomer": "Br/C=C/C=C/C=C/Cc1ccccc1", "relative_enthalpy_ev": 0.000}
{"isomer": "Br/C=C/C=C\\C=C\\Cc1ccccc1", "relative_enthalpy_ev": 0.048}
{"isomer": "Br/C=C/C=C/C=C\\Cc1ccccc1", "relative_enthalpy_ev": 0.059}
{"isomer": "Br/C=C/C=C\\C=C/Cc1ccccc1", "relative_enthalpy_ev": 0.126}

### C5H10S2 (±0.014 eV)

{"isomer": "C=C(C)CSSC", "relative_enthalpy_ev": 0.000}
{"isomer": "C=CCSSCC", "relative_enthalpy_ev": 0.123}
{"isomer": "C=CCCSSC", "relative_enthalpy_ev": 0.196}
{"isomer": "CSSCC1CC1", "relative_enthalpy_ev": 0.447}

### C10H8N4O3S (±0.03 eV)

{"isomer": "O=S(=O)(Nc1cnno1)c1cccc2cc[nH]c12", "relative_enthalpy_ev": 0.000}
{"isomer": "O=S(=O)(c1nccnn1)c1ccccc1/C=N/O", "relative_enthalpy_ev": 1.947}